# Computed conformers (isolated molecules, atoms numbered as in the SMILES, hydrogens last, ±0.4 kJ/mol)

## N#C[C@@H]1CSCN(/C=N\[C@@H]2Cc3nocc3N2)[C@@H]1B(O)O

conformer: shape | relative energy (kJ/mol)
1: C6-N7-C8-N9 -33°; C8-N9-C10-C11 -157°; N7-C18-B19-O20 -120°; C18-B19-O20-H34 -174°; C18-B19-O21-H35 -180° | 0.0
2: C6-N7-C8-N9 -98°; C8-N9-C10-C11 163°; N7-C18-B19-O20 -54°; C18-B19-O20-H34 -5°; C18-B19-O21-H35 -4° | 15.2

## N#C[C@@H]1CSc2nc[nH]c21

conformer: shape; relative energy (kJ/mol)
1: differs in other angles; 0.0
2: differs in other angles; 3.5

## N#C[C@@H]1Cc2c[nH]cc2C[C@@H]1C(=O)O

conformer: shape | relative energy (kJ/mol)
1: C10-C11-C12-O13 -138°; C11-C12-O14-H24 179° | 0.0
2: C10-C11-C12-O13 11°; C11-C12-O14-H24 -179° | 0.9
3: C10-C11-C12-O13 -125°; C11-C12-O14-H24 179° | 4.2
4: C10-C11-C12-O13 30°; C11-C12-O14-H24 -177° | 7.3
5: C10-C11-C12-O13 113°; C11-C12-O14-H24 -3° | 18.1

## N#C[C@@H]1Cc2cnncc2[C@@H]1[N+](=O)[O-]

conformer: shape; relative energy (kJ/mol)
1: C10-C11-N12-O13 108°; 0.0
2: C10-C11-N12-O13 8°; 9.1

## N#C[C@@H]1Cc2cnncc2[C@H]1[N+](=O)[O-]

1: C10-C11-N12-O13 92°; 0.0
2: C10-C11-N12-O13 -77°; 2.0

## N#C[C@@H]1Cc2nnoc2[C@H]1S(N)(=O)=O

conformer: shape | relative energy (kJ/mol)
1: C9-C10-S11-N12 -65°; C10-S11-N12-H19 -119° | 0.0
2: C9-C10-S11-N12 55°; C10-S11-N12-H19 -105° | 5.1
3: C9-C10-S11-N12 179°; C10-S11-N12-H19 -124° | 5.9